## Bonds broken and formed (computed, isolated molecules, 298.15 K, bond dissociation enthalpies in kJ/mol, machine-learned potential, ±2 kJ/mol)

Nc1c[nH]c(C(=O)O)n1 + [H][H] (hydrogen) → Nc1c[nH]c(C=O)n1 + O (water); broken C-O in Nc1c[nH]c(C(=O)O)n1 468.2, H-H in [H][H] (hydrogen) 435.4; formed C-H in Nc1c[nH]c(C=O)n1 393.5, O-H in O (water) 496.4; ΔH 903.6 - 889.9 = 13.7 kJ/mol

Nc1c[nH]c(C(F)(F)F)n1 + N (ammonia) → Nc1c[nH]c(N)n1 + FC(F)F (fluoroform); broken C-C in Nc1c[nH]c(C(F)(F)F)n1 473.5, N-H in N (ammonia) 448.6; formed C-N in Nc1c[nH]c(N)n1 461.0, C-H in FC(F)F (fluoroform) 446.1; ΔH 922.1 - 907.1 = 15.0 kJ/mol

Nc1c[nH]c(Cl)n1 + ClCl (chlorine) → Clc1c[nH]c(Cl)n1 + NCl; broken C-N in Nc1c[nH]c(Cl)n1 455.6, Cl-Cl in ClCl (chlorine) 242.0; formed C-Cl in Clc1c[nH]c(Cl)n1 417.8, N-Cl in NCl 256.4; ΔH 697.6 - 674.2 = 23.4 kJ/mol

Nc1c[nH]c([N+](=O)[O-])n1 + C (methane) → CN (methylamine) + O=[N+]([O-])c1ncc[nH]1; broken N-C in Nc1c[nH]c([N+](=O)[O-])n1 461.2, C-H in C (methane) 438.0; formed N-C in CN (methylamine) 352.4, C-H in O=[N+]([O-])c1ncc[nH]1 495.7; ΔH 899.2 - 848.1 = 51.1 kJ/mol

Nc1nc(C(F)(F)F)c[nH]1 + ClCl (chlorine) → Nc1nc(C(F)(F)F)c(Cl)[nH]1 + Cl (hydrogen chloride); broken C-H in Nc1nc(C(F)(F)F)c[nH]1 509.3, Cl-Cl in ClCl (chlorine) 242.0; formed C-Cl in Nc1nc(C(F)(F)F)c(Cl)[nH]1 416.0, H-Cl in Cl (hydrogen chloride) 431.1; ΔH 751.3 - 847.1 = -95.8 kJ/mol

Nc1nc(C=O)c[nH]1 + C (methane) → CN (methylamine) + O=Cc1c[nH]cn1; broken N-C in Nc1nc(C=O)c[nH]1 463.7, C-H in C (methane) 438.0; formed N-C in CN (methylamine) 352.4, C-H in O=Cc1c[nH]cn1 490.4; ΔH 901.7 - 842.8 = 58.9 kJ/mol

Nc1nc(Cc2ccccc2)c[nH]1 + S (hydrogen sulfide) → Sc1nc(Cc2ccccc2)c[nH]1 + N (ammonia); broken C-N in Nc1nc(Cc2ccccc2)c[nH]1 459.2, S-H in S (hydrogen sulfide) 380.5; formed C-S in Sc1nc(Cc2ccccc2)c[nH]1 379.1, N-H in N (ammonia) 448.6; ΔH 839.7 - 827.7 = 12.0 kJ/mol

Nc1nc(F)c[nH]1 + Cl (hydrogen chloride) → Fc1c[nH]c(Cl)n1 + N (ammonia); broken C-N in Nc1nc(F)c[nH]1 464.5, Cl-H in Cl (hydrogen chloride) 431.1; formed C-Cl in Fc1c[nH]c(Cl)n1 414.9, N-H in N (ammonia) 448.6; ΔH 895.6 - 863.5 = 32.1 kJ/mol